Computed bond strengths of COc1ccc(C(F)CCO)cc1 (isolated molecules, 298.15 K, ±0.02 eV):

bond	radicals formed	bond dissociation enthalpy (eV)
C-H	COc1[c]cc(C(F)CCO)cc1 + hydrogen atom, [H]	4.889
C-H	COc1c[c]c(C(F)CCO)cc1 + hydrogen atom, [H]	4.884
O-H	COc1ccc(C(F)CC[O])cc1 + hydrogen atom, [H]	4.563
C-C	COc1cc[c]cc1 + OCC[CH]F	4.556
C-F	COc1ccc([CH]CCO)cc1 + fluorine atom, [F]	4.469
C-O	methoxy radical, C[O] + OCCC(F)c1cc[c]cc1	4.426
C-H	COc1ccc(C(F)[CH]CO)cc1 + hydrogen atom, [H]	4.381
C-H	[CH2]Oc1ccc(C(F)CCO)cc1 + hydrogen atom, [H]	4.239
C-O	[CH2]CC(F)c1ccc(OC)cc1 + hydroxyl radical, [OH]	4.109
C-H	COc1ccc(C(F)C[CH]O)cc1 + hydrogen atom, [H]	4.072
C-C	[CH2]C(F)c1ccc(OC)cc1 + [CH2]O	3.852
C-H	COc1ccc([C](F)CCO)cc1 + hydrogen atom, [H]	3.772
C-C	COc1ccc([CH]F)cc1 + [CH2]CO	3.499
C-O	methyl radical, [CH3] + [O]c1ccc(C(F)CCO)cc1	2.798